**Conformers (computed, isolated molecules, atoms numbered as in the SMILES, hydrogens last, ±0.004 eV)**

CS[C@H]1CCNC[C@H]1S(=O)(=O)c1c(O)c(NN)cc(Br)c1F

| conformer | shape | energy above the lowest (eV) |
| --- | --- | --- |
| 1 | C1-S2-C3-C4 89°; C7-C8-S9-O10 170°; C8-S9-C12-C13 106°; C12-C13-O14-H35 6°; C13-C15-N16-N17 159°; S2 on C3 axial; S9 on C8 equatorial; hydrogen bond O14-H···O10 1.68 Å | 0.000 |
| 2 | C1-S2-C3-C4 88°; C7-C8-S9-O10 171°; C8-S9-C12-C13 106°; C12-C13-O14-H35 5°; C13-C15-N16-N17 -158°; S2 on C3 axial; S9 on C8 equatorial; hydrogen bond O14-H···O10 1.69 Å | 0.005 |
| 3 | C1-S2-C3-C4 174°; C7-C8-S9-O10 -175°; C8-S9-C12-C13 98°; C12-C13-O14-H35 3°; C13-C15-N16-N17 -159°; S2 on C3 equatorial; S9 on C8 axial; hydrogen bond O14-H···O10 1.75 Å | 0.060 |
| 4 | C1-S2-C3-C4 -73°; C7-C8-S9-O10 -74°; C8-S9-C12-C13 -121°; C12-C13-O14-H35 4°; C13-C15-N16-N17 -160°; S2 on C3 axial; S9 on C8 equatorial; hydrogen bond O14-H···O11 1.71 Å | 0.089 |
| 5 | C1-S2-C3-C4 127°; C7-C8-S9-O10 -70°; C8-S9-C12-C13 -125°; C12-C13-O14-H35 2°; C13-C15-N16-N17 -160°; hydrogen bond O14-H···O11 1.68 Å | 0.270 |

CS[C@H]1CCNC[C@@H]1S(=O)(=O)c1c(O)c(NN)cc(Br)c1F

| conformer | shape | energy above the lowest (eV) |
| --- | --- | --- |
| 1 | C1-S2-C3-C4 -68°; C7-C8-S9-O10 15°; C8-S9-C12-C13 -118°; C12-C13-O14-H35 1°; C13-C15-N16-N17 -160°; S2 on C3 equatorial; S9 on C8 equatorial; hydrogen bond O14-H···O11 1.69 Å | 0.000 |
| 2 | C1-S2-C3-C4 167°; C7-C8-S9-O10 -73°; C8-S9-C12-C13 111°; C12-C13-O14-H35 2°; C13-C15-N16-N17 160°; hydrogen bond O14-H···O10 1.69 Å | 0.002 |
| 3 | C1-S2-C3-C4 165°; C7-C8-S9-O10 172°; C8-S9-C12-C13 -114°; C12-C13-O14-H35 -1°; C13-C15-N16-N17 159°; hydrogen bond O14-H···O11 1.70 Å | 0.056 |
| 4 | C1-S2-C3-C4 -87°; C7-C8-S9-O10 -48°; C8-S9-C12-C13 -115°; C12-C13-O14-H35 -2°; C13-C15-N16-N17 160°; S2 on C3 axial; S9 on C8 axial; hydrogen bond O14-H···O10 1.70 Å | 0.115 |
| 5 | C1-S2-C3-C4 84°; C7-C8-S9-O10 -67°; C8-S9-C12-C13 107°; C12-C13-O14-H35 3°; C13-C15-N16-N17 158°; hydrogen bond O14-H···O10 1.70 Å | 0.153 |